**Conformers, computed (isolated molecules, atoms numbered as in the SMILES, hydrogens last, machine-learned potential, ±0.004 eV)**

OCC/C=C\n1ncnn1

{"conformer": "1", "shape": "H11-O1-C2-C3 -37°; O1-C2-C3-C4 -58°; C2-C3-C4-C5 99°; C4-C5-N6-N7 -25°; hydrogen bond O1-H···N7 2.10 Å", "energy_above_the_lowest_ev": 0.000}
{"conformer": "2", "shape": "H11-O1-C2-C3 -176°; O1-C2-C3-C4 61°; C2-C3-C4-C5 93°; C4-C5-N6-N7 162°", "energy_above_the_lowest_ev": 0.054}
{"conformer": "3", "shape": "H11-O1-C2-C3 -175°; O1-C2-C3-C4 60°; C2-C3-C4-C5 94°; C4-C5-N6-N7 -12°", "energy_above_the_lowest_ev": 0.058}
{"conformer": "4", "shape": "H11-O1-C2-C3 69°; O1-C2-C3-C4 178°; C2-C3-C4-C5 88°; C4-C5-N6-N7 -11°", "energy_above_the_lowest_ev": 0.060}

OCCCC[C@@H](O)[C@@](Cl)(/N=C/c1ccccc1)c1nnsn1

{"conformer": "1", "shape": "H23-O1-C2-C3 -180°; O1-C2-C3-C4 -57°; C2-C3-C4-C5 -58°; C3-C4-C5-C6 -173°; C4-C5-C6-O7 66°; hydrogen bond O7-H···N19 2.05 Å", "energy_above_the_lowest_ev": 0.000}
{"conformer": "2", "shape": "H23-O1-C2-C3 179°; O1-C2-C3-C4 -74°; C2-C3-C4-C5 70°; C3-C4-C5-C6 179°; C4-C5-C6-O7 69°", "energy_above_the_lowest_ev": 0.055}
{"conformer": "3", "shape": "H23-O1-C2-C3 68°; O1-C2-C3-C4 -60°; C2-C3-C4-C5 -60°; C3-C4-C5-C6 -176°; C4-C5-C6-O7 69°; hydrogen bond O7-H···N10 2.19 Å", "energy_above_the_lowest_ev": 0.080}
{"conformer": "4", "shape": "H23-O1-C2-C3 69°; O1-C2-C3-C4 -66°; C2-C3-C4-C5 175°; C3-C4-C5-C6 60°; C4-C5-C6-O7 55°", "energy_above_the_lowest_ev": 0.082}
{"conformer": "5", "shape": "H23-O1-C2-C3 -53°; O1-C2-C3-C4 -178°; C2-C3-C4-C5 179°; C3-C4-C5-C6 66°; C4-C5-C6-O7 -68°; hydrogen bond O7-H···N19 2.07 Å", "energy_above_the_lowest_ev": 0.105}

OCCCC[C@@H](O)[C@@](Cl)(/N=C\c1ccccc1)c1nnsn1

{"conformer": "1", "shape": "H23-O1-C2-C3 29°; O1-C2-C3-C4 66°; C2-C3-C4-C5 -63°; C3-C4-C5-C6 -64°; C4-C5-C6-O7 73°; hydrogen bond O1-H···O7 1.96 Å; hydrogen bond O7-H···N10 2.11 Å", "energy_above_the_lowest_ev": 0.000}
{"conformer": "2", "shape": "H23-O1-C2-C3 -60°; O1-C2-C3-C4 -178°; C2-C3-C4-C5 180°; C3-C4-C5-C6 -179°; C4-C5-C6-O7 69°", "energy_above_the_lowest_ev": 0.065}
{"conformer": "3", "shape": "H23-O1-C2-C3 71°; O1-C2-C3-C4 -61°; C2-C3-C4-C5 -59°; C3-C4-C5-C6 -62°; C4-C5-C6-O7 81°; hydrogen bond O7-H···N10 2.17 Å", "energy_above_the_lowest_ev": 0.106}
{"conformer": "4", "shape": "H23-O1-C2-C3 -172°; O1-C2-C3-C4 -173°; C2-C3-C4-C5 62°; C3-C4-C5-C6 59°; C4-C5-C6-O7 65°; hydrogen bond O7-H···N22 2.10 Å", "energy_above_the_lowest_ev": 0.124}
{"conformer": "5", "shape": "H23-O1-C2-C3 -63°; O1-C2-C3-C4 -54°; C2-C3-C4-C5 -61°; C3-C4-C5-C6 178°; C4-C5-C6-O7 68°; hydrogen bond O7-H···N19 2.08 Å", "energy_above_the_lowest_ev": 0.154}

OCCCC[C@@H](O)[C@](Cl)(/N=C\c1ccccc1)c1nnsn1

{"conformer": "1", "shape": "H23-O1-C2-C3 60°; O1-C2-C3-C4 -61°; C2-C3-C4-C5 -59°; C3-C4-C5-C6 -176°; C4-C5-C6-O7 66°; hydrogen bond O7-H···N10 2.13 Å", "energy_above_the_lowest_ev": 0.000}
{"conformer": "2", "shape": "H23-O1-C2-C3 178°; O1-C2-C3-C4 -64°; C2-C3-C4-C5 174°; C3-C4-C5-C6 65°; C4-C5-C6-O7 66°", "energy_above_the_lowest_ev": 0.031}
{"conformer": "3", "shape": "H23-O1-C2-C3 179°; O1-C2-C3-C4 180°; C2-C3-C4-C5 -178°; C3-C4-C5-C6 -168°; C4-C5-C6-O7 170°; hydrogen bond O7-H···N10 2.10 Å", "energy_above_the_lowest_ev": 0.053}

OCCCC[C@@H]1CC[C@@H](O)N1

{"conformer": "1", "shape": "H12-O1-C2-C3 179°; O1-C2-C3-C4 -64°; C2-C3-C4-C5 -177°; C3-C4-C5-C6 -62°; C4-C5-C6-C7 -59°", "energy_above_the_lowest_ev": 0.000}
{"conformer": "2", "shape": "H12-O1-C2-C3 61°; O1-C2-C3-C4 -67°; C2-C3-C4-C5 180°; C3-C4-C5-C6 178°; C4-C5-C6-C7 177°", "energy_above_the_lowest_ev": 0.004}
{"conformer": "3", "shape": "H12-O1-C2-C3 -65°; O1-C2-C3-C4 -61°; C2-C3-C4-C5 -180°; C3-C4-C5-C6 -178°; C4-C5-C6-C7 -66°", "energy_above_the_lowest_ev": 0.012}
{"conformer": "4", "shape": "H12-O1-C2-C3 -58°; O1-C2-C3-C4 -179°; C2-C3-C4-C5 176°; C3-C4-C5-C6 59°; C4-C5-C6-C7 175°", "energy_above_the_lowest_ev": 0.024}
{"conformer": "5", "shape": "H12-O1-C2-C3 -64°; O1-C2-C3-C4 62°; C2-C3-C4-C5 63°; C3-C4-C5-C6 178°; C4-C5-C6-C7 -65°", "energy_above_the_lowest_ev": 0.035}

OCCCC[C@@H]1CC[C@H](O)N1

{"conformer": "1", "shape": "H12-O1-C2-C3 72°; O1-C2-C3-C4 -47°; C2-C3-C4-C5 -70°; C3-C4-C5-C6 66°; C4-C5-C6-C7 168°; hydrogen bond O1-H···N11 1.94 Å", "energy_above_the_lowest_ev": 0.000}
{"conformer": "2", "shape": "H12-O1-C2-C3 -74°; O1-C2-C3-C4 -68°; C2-C3-C4-C5 164°; C3-C4-C5-C6 -94°; C4-C5-C6-C7 175°", "energy_above_the_lowest_ev": 0.075}
{"conformer": "3", "shape": "H12-O1-C2-C3 59°; O1-C2-C3-C4 176°; C2-C3-C4-C5 168°; C3-C4-C5-C6 69°; C4-C5-C6-C7 -77°", "energy_above_the_lowest_ev": 0.077}
{"conformer": "4", "shape": "H12-O1-C2-C3 177°; O1-C2-C3-C4 60°; C2-C3-C4-C5 90°; C3-C4-C5-C6 -66°; C4-C5-C6-C7 -60°", "energy_above_the_lowest_ev": 0.092}
{"conformer": "5", "shape": "H12-O1-C2-C3 59°; O1-C2-C3-C4 -179°; C2-C3-C4-C5 -64°; C3-C4-C5-C6 -172°; C4-C5-C6-C7 -65°", "energy_above_the_lowest_ev": 0.104}